Bond dissociation enthalpies (computed, gas phase, 298.15 K, ±2 kJ/mol):

**CC(C)CC#CCC1CC1**

| bond | radicals formed | bond dissociation enthalpy (kJ/mol) |
| --- | --- | --- |
| C-C | [CH2]C(C)C + [C]#CCC1CC1 | 525.3 |
| C-C | [C]#CCC(C)C + [CH2]C1CC1 | 509.8 |
| C-H | CC(C)CC#CCC1[CH]C1 + [H] | 455.3 |
| C-H | CC(C)CC#CC[C]1CC1 + [H] | 447.3 |
| C-H | [CH2]C(C)CC#CCC1CC1 + [H] | 426.9 |
| C-H | C[C](C)CC#CCC1CC1 + [H] | 409.1 |
| C-C | [CH3] + C[CH]CC#CCC1CC1 | 376.4 |
| C-H | CC(C)[CH]C#CCC1CC1 + [H] | 374.0 |
| C-C | [CH2]C#CCC(C)C + [CH]1CC1 | 366.0 |
| C-H | CC(C)CC#C[CH]C1CC1 + [H] | 360.0 |
| C-C | C[CH]C + [CH2]C#CCC1CC1 | 324.4 |

**O=[N+]([O-])c1cocc1F**

| bond | radicals formed | bond dissociation enthalpy (kJ/mol) |
| --- | --- | --- |
| C-F | O=[N+]([O-])c1[c]coc1 + [F] | 523.7 |
| C-H | O=[N+]([O-])c1co[c]c1F + [H] | 513.5 |
| C-H | O=[N+]([O-])c1[c]occ1F + [H] | 511.8 |
| C-N | O=[N+][O-] + Fc1[c]coc1 | 310.7 |

**O=C=C(O)COC(F)(F)F**

| bond | radicals formed | bond dissociation enthalpy (kJ/mol) |
| --- | --- | --- |
| C-F | O=C=C(O)CO[C](F)F + [F] | 535.5 |
| C-O | [O]CC(O)=C=O + F[C](F)F | 438.5 |
| C-O | O=C=[C]COC(F)(F)F + [OH] | 374.5 |
| C-C | O=C=[C]O + [CH2]OC(F)(F)F | 353.3 |
| C-H | O=C=C(O)[CH]OC(F)(F)F + [H] | 336.3 |
| C-O | [CH2]C(O)=C=O + [O]C(F)(F)F | 316.3 |
| O-H | [O]C(=C=O)COC(F)(F)F + [H] | 305.2 |

**CCCOC(=O)CNC(C)=O**

| bond | radicals formed | bond dissociation enthalpy (kJ/mol) |
| --- | --- | --- |
| N-H | CCCOC(=O)C[N]C(C)=O + [H] | 456.8 |
| C-O | CCC[O] + CC(=O)NC[C]=O | 426.4 |
| C-H | [CH2]CCOC(=O)CNC(C)=O + [H] | 426.3 |
| C-H | C[CH]COC(=O)CNC(C)=O + [H] | 417.2 |
| C-H | CC[CH]OC(=O)CNC(C)=O + [H] | 412.6 |
| C-H | [CH2]C(=O)NCC(=O)OCCC + [H] | 412.2 |
| C-N | CCCOC(=O)C[NH] + C[C]=O | 405.3 |
| C-N | [CH2]C(=O)OCCC + CC([NH])=O | 387.4 |
| C-O | [CH2]CC + CC(=O)NCC([O])=O | 386.1 |
| C-C | [CH3] + [CH2]COC(=O)CNC(C)=O | 380.6 |
| C-C | [CH2]C + [CH2]OC(=O)CNC(C)=O | 376.3 |
| C-C | CCCOC(=O)CN[C]=O + [CH3] | 372.8 |
| C-C | CCCO[C]=O + [CH2]NC(C)=O | 365.1 |
| C-H | CCCOC(=O)[CH]NC(C)=O + [H] | 352.8 |

**CC(=O)NCNC(=O)C(N)NC(C)=O**

| bond | radicals formed | bond dissociation enthalpy (kJ/mol) |
| --- | --- | --- |
| N-H | CC(=O)NC[N]C(=O)C(N)NC(C)=O + [H] | 468.4 |
| N-H | CC(=O)[N]C(N)C(=O)NCNC(C)=O + [H] | 464.4 |
| N-H | CC(=O)[N]CNC(=O)C(N)NC(C)=O + [H] | 457.8 |
| N-H | CC(=O)NCNC(=O)C([NH])NC(C)=O + [H] | 443.3 |
| C-N | CC(=O)NC[NH] + CC(=O)NC(N)[C]=O | 436.1 |
| C-H | [CH2]C(=O)NCNC(=O)C(N)NC(C)=O + [H] | 411.5 |
| C-H | [CH2]C(=O)NC(N)C(=O)NCNC(C)=O + [H] | 410.2 |
| C-N | C[C]=O + CC(=O)NC(N)C(=O)NC[NH] | 405.6 |
| C-N | CC(=O)NCNC(=O)C([NH])N + C[C]=O | 404.7 |
| C-N | [CH2]NC(C)=O + CC(=O)NC(N)C([NH])=O | 401.9 |
| C-N | CC([NH])=O + [CH2]NC(=O)C(N)NC(C)=O | 379.5 |
| C-C | CC(=O)NCNC(=O)C(N)N[C]=O + [CH3] | 377.9 |
| C-H | CC(=O)N[CH]NC(=O)C(N)NC(C)=O + [H] | 373.6 |
| C-C | [CH3] + CC(=O)NC(N)C(=O)NCN[C]=O | 371.2 |
| C-N | CC(=O)NCNC(=O)[CH]N + CC([NH])=O | 359.6 |
| C-C | CC(=O)NCN[C]=O + CC(=O)N[CH]N | 356.1 |
| C-H | CC(=O)NCNC(=O)[C](N)NC(C)=O + [H] | 353.7 |
| C-N | CC(=O)N[CH]C(=O)NCNC(C)=O + [NH2] | 314.7 |

**CC(O)C(O)C#N**

| bond | radicals formed | bond dissociation enthalpy (kJ/mol) |
| --- | --- | --- |
| C-C | CC(O)[CH]O + [C]#N | 482.0 |
| O-H | CC(O)C([O])C#N + [H] | 453.6 |
| O-H | CC([O])C(O)C#N + [H] | 451.9 |
| C-H | [CH2]C(O)C(O)C#N + [H] | 430.7 |
| C-O | C[CH]C(O)C#N + [OH] | 412.9 |
| C-H | C[C](O)C(O)C#N + [H] | 399.4 |
| C-C | [CH3] + N#CC(O)[CH]O | 374.0 |
| C-O | CC(O)[CH]C#N + [OH] | 369.0 |
| C-H | CC(O)[C](O)C#N + [H] | 367.7 |
| C-C | C[CH]O + N#C[CH]O | 323.3 |

**CC(=O)c1ccc2cccc(C(C)(C)C)c2c1**

| bond | radicals formed | bond dissociation enthalpy (kJ/mol) |
| --- | --- | --- |
| C-H | CC(=O)c1ccc2[c]ccc(C(C)(C)C)c2c1 + [H] | 474.7 |
| C-H | CC(=O)c1c[c]c2cccc(C(C)(C)C)c2c1 + [H] | 471.7 |
| C-H | CC(=O)c1ccc2c[c]cc(C(C)(C)C)c2c1 + [H] | 470.8 |
| C-H | CC(=O)c1[c]cc2cccc(C(C)(C)C)c2c1 + [H] | 470.0 |
| C-H | CC(=O)c1ccc2cc[c]c(C(C)(C)C)c2c1 + [H] | 460.5 |
| C-H | CC(=O)c1[c]c2c(C(C)(C)C)cccc2cc1 + [H] | 447.2 |
| C-H | [CH2]C(C)(C)c1cccc2ccc(C(C)=O)cc12 + [H] | 415.4 |
| C-C | C[C]=O + CC(C)(C)c1cccc2cc[c]cc12 | 412.7 |
| C-H | [CH2]C(=O)c1ccc2cccc(C(C)(C)C)c2c1 + [H] | 404.9 |
| C-C | CC(=O)c1ccc2ccc[c]c2c1 + C[C](C)C | 392.6 |
| C-C | [CH3] + CC(C)(C)c1cccc2ccc([C]=O)cc12 | 354.6 |
| C-C | C[C](C)c1cccc2ccc(C(C)=O)cc12 + [CH3] | 309.0 |

**CN(C)c1ccncc1Cc1ccccc1**

| bond | radicals formed | bond dissociation enthalpy (kJ/mol) |
| --- | --- | --- |
| C-H | CN(C)c1ccncc1Cc1cc[c]cc1 + [H] | 472.5 |
| C-H | CN(C)c1ccncc1Cc1[c]cccc1 + [H] | 470.6 |
| C-H | CN(C)c1ccncc1Cc1c[c]ccc1 + [H] | 470.4 |
| C-H | CN(C)c1[c]cncc1Cc1ccccc1 + [H] | 469.6 |
| C-H | CN(C)c1c[c]ncc1Cc1ccccc1 + [H] | 448.7 |
| C-H | CN(C)c1ccn[c]c1Cc1ccccc1 + [H] | 447.4 |
| C-N | C[N]C + [c]1ccncc1Cc1ccccc1 | 395.2 |
| C-H | [CH2]N(C)c1ccncc1Cc1ccccc1 + [H] | 384.6 |
| C-C | [CH2]c1cnccc1N(C)C + [c]1ccccc1 | 377.5 |
| C-C | CN(C)c1[c]cncc1 + [CH2]c1ccccc1 | 365.7 |
| C-H | CN(C)c1ccncc1[CH]c1ccccc1 + [H] | 343.7 |
| C-N | [CH3] + C[N]c1ccncc1Cc1ccccc1 | 295.6 |